Conformers (calculated, isolated molecules, atoms numbered as in the SMILES, hydrogens last, ±0.1 kcal/mol)

CP(C)[C@]1(Cl)CCCC[C@@H]2CCCC[C@@H]2C1

conformer: shape, energy above the lowest (kcal/mol)
- 1: C1-P2-C4-Cl5 -51°; C9 on C10 equatorial; C16 on C15 axial, 0.00
- 2: C1-P2-C4-Cl5 -68°; C9 on C10 axial; C16 on C15 equatorial, 2.88
- 3: C1-P2-C4-Cl5 167°; C9 on C10 axial; C16 on C15 equatorial, 2.91
- 4: C1-P2-C4-Cl5 -51°; C9 on C10 equatorial; C16 on C15 axial, 3.24
- 5: C1-P2-C4-Cl5 -170°; C9 on C10 equatorial; C16 on C15 axial, 4.69

Cc1ccc(CC(=N)OCC(C)C)cc1

- 1: C4-C5-C6-C7 -90°; C5-C6-C7-N8 0°; C6-C7-O9-C10 -180°; C7-O9-C10-C11 -179°; O9-C10-C11-C12 -175°, 0.00
- 2: C4-C5-C6-C7 -91°; C5-C6-C7-N8 1°; C6-C7-O9-C10 -180°; C7-O9-C10-C11 -83°; O9-C10-C11-C12 180°, 0.21
- 3: C4-C5-C6-C7 89°; C5-C6-C7-N8 -1°; C6-C7-O9-C10 179°; C7-O9-C10-C11 -82°; O9-C10-C11-C12 178°, 0.22
- 4: C4-C5-C6-C7 -91°; C5-C6-C7-N8 0°; C6-C7-O9-C10 179°; C7-O9-C10-C11 -82°; O9-C10-C11-C12 178°, 0.22
- 5: C4-C5-C6-C7 93°; C5-C6-C7-N8 -3°; C6-C7-O9-C10 -180°; C7-O9-C10-C11 81°; O9-C10-C11-C12 179°, 0.25

C[C@H]1CC[C@]23[C@@H](CC[C@@H]2NC[C@@H]3C(C)(C)C)C1

- 1: C11-C12-C13-C14 179°; C1 on C2 axial; C9 on C5 equatorial; C12 on C5 axial; C7 on C6 axial, 0.00
- 2: C11-C12-C13-C14 -65°, 0.81
- 3: C11-C12-C13-C14 -40°, 1.80
- 4: C11-C12-C13-C14 -52°, 5.86

CNC[P@](C)S[C@@H]1C[C@H]2CCC[C@]2(C(C)(C)CC(N)=O)C1

- 1: C1-N2-C3-P4 66°; N2-C3-P4-C5 172°; C3-P4-S6-C7 -127°; P4-S6-C7-C8 62°; C12-C13-C14-C15 158°, 0.00
- 2: C1-N2-C3-P4 76°; N2-C3-P4-C5 167°; C3-P4-S6-C7 38°; P4-S6-C7-C8 -162°; C12-C13-C14-C15 -70°, 0.35
- 3: C1-N2-C3-P4 179°; N2-C3-P4-C5 -75°; C3-P4-S6-C7 48°; P4-S6-C7-C8 -89°; C12-C13-C14-C15 -173°, 1.45
- 4: C1-N2-C3-P4 179°; N2-C3-P4-C5 -73°; C3-P4-S6-C7 48°; P4-S6-C7-C8 -92°; C12-C13-C14-C15 64°, 1.46
- 5: C1-N2-C3-P4 178°; N2-C3-P4-C5 -75°; C3-P4-S6-C7 -121°; P4-S6-C7-C8 61°; C12-C13-C14-C15 162°, 1.55

CNC[P@](C)S[C@@H]1C[C@H]2CCC[C@@]2(C(C)(C)CC(N)=O)C1

- 1: C1-N2-C3-P4 179°; N2-C3-P4-C5 168°; C3-P4-S6-C7 -121°; P4-S6-C7-C8 62°; C12-C13-C14-C15 69°, 0.00
- 2: C1-N2-C3-P4 178°; N2-C3-P4-C5 -74°; C3-P4-S6-C7 -123°; P4-S6-C7-C8 61°; C12-C13-C14-C15 -170°, 0.35
- 3: C1-N2-C3-P4 177°; N2-C3-P4-C5 52°; C3-P4-S6-C7 -111°; P4-S6-C7-C8 -76°; C12-C13-C14-C15 -52°, 1.28
- 4: C1-N2-C3-P4 69°; N2-C3-P4-C5 170°; C3-P4-S6-C7 56°; P4-S6-C7-C8 -145°; C12-C13-C14-C15 -49°, 1.28
- 5: C1-N2-C3-P4 178°; N2-C3-P4-C5 -78°; C3-P4-S6-C7 -105°; P4-S6-C7-C8 -177°; C12-C13-C14-C15 -55°, 2.72

c1ccc2c3c(ccc2c1)CCCN3

- 1: differs in other angles, 0.00
- 2: differs in other angles, 0.77